A relaxed molecule: calculated positions (Å); atoms in the order of the SMILES, hydrogens last

atom  x (Å)   y (Å)   z (Å)
O1    -0.788  2.186   2.337
C2    -0.711  0.996   2.140
N3    -0.311  0.432   0.961
C4    -0.202  -0.971  0.834
O5    1.187   -1.334  1.046
C6    1.536   -2.526  0.547
F7    2.789   -2.772  0.879
F8    1.437   -2.571  -0.787
F9    0.768   -3.518  1.019
C10   0.149   1.277   -0.130
C11   -0.897  1.404   -1.196
C12   -0.533  1.424   -2.608
O13   -1.079  0.241   -2.014
H14   -0.974  0.243   2.897
H15   -0.805  -1.461  1.593
H16   -0.500  -1.287  -0.163
H17   0.377   2.254   0.292
H18   1.056   0.842   -0.549
H19   -1.825  1.875   -0.891
H20   0.512   1.350   -2.885
H21   -1.182  1.916   -3.319

Bonds of each atom but hydrogen, with their lengths:
O1: C2 1.209
C2: O1 1.209, N3 1.367, H14 1.100
N3: C2 1.367, C4 1.413, C10 1.455
C4: N3 1.413, O5 1.451, H15 1.086, H16 1.088
O5: C4 1.451, C6 1.339
C6: O5 1.339, F7 1.319, F8 1.338, F9 1.340
F7: C6 1.319
F8: C6 1.338
F9: C6 1.340
C10: N3 1.455, C11 1.499, H17 1.088, H18 1.090
C11: C10 1.499, C12 1.458, O13 1.433, H19 1.084
C12: C11 1.458, O13 1.432, H20 1.084, H21 1.081
O13: C11 1.433, C12 1.432

Double bond: O1=C2

SMILES: O=CN(COC(F)(F)F)C[C@H]1CO1